Enthalpies of isomers of C14H18 (calculated, isolated molecules, 298.15 K, ±1 kJ/mol)

isomer: enthalpy above the lowest of these (kJ/mol)
- c1ccc([C@H]2C[C@H]3CCC[C@@H]2C3)cc1: 4
- c1ccc([C@H]2C[C@@H]3CCC[C@H]2C3)cc1: 0